## Bond lengths and angles, calculated (isolated molecules, atoms numbered as in the SMILES, hydrogens last)

### COc1coc(-c2ccccc2)n1

bond	length (Å)
C1-O2	1.425
O2-C3	1.340
C3:C4	1.357
C4:O5	1.374
O5:C6	1.345
C6-C7	1.456
C7:C8	1.396
C8:C9	1.389
C9:C10	1.391
C10:C11	1.392
C11:C12	1.387
C6:N13	1.303
N13:C3	1.374
C12:C7	1.396

angle	value (degrees)
C1-O2-C3	115.0
O2-C3-C4	126.7
O2-C3-N13	123.4
C4-C3-N13	110.0
C3-C4-O5	106.7
C4-O5-C6	105.0
O5-C6-C7	118.6
O5-C6-N13	114.0
C7-C6-N13	127.4
C6-C7-C8	120.9
C6-C7-C12	119.2
C8-C7-C12	119.9
C7-C8-C9	119.9
C8-C9-C10	120.2

### NC[C@@H]1CC[C@H]1CCO

bond	length (Å)
N1-C2	1.466
C2-C3	1.512
C3-C4	1.544
C4-C5	1.540
C5-C6	1.546
C6-C7	1.517
C7-C8	1.521
C8-O9	1.410
C6-C3	1.558

angle	value (degrees)
N1-C2-C3	112.0
C2-C3-C4	115.3
C2-C3-C6	120.1
C4-C3-C6	88.5
C3-C4-C5	88.7
C4-C5-C6	89.1
C5-C6-C7	116.2
C5-C6-C3	87.9
C7-C6-C3	122.4
C6-C7-C8	116.1
C7-C8-O9	113.7

### NC(=O)c1ccc(C(=O)O)c(Br)c1

bond	length (Å)
N1-C2	1.363
C2=O3	1.215
C2-C4	1.500
C4:C5	1.392
C5:C6	1.384
C6:C7	1.399
C7-C8	1.490
C8=O9	1.201
C8-O10	1.350
C7:C11	1.397
C11-Br12	1.884
C11:C13	1.391
C13:C4	1.391

angle	value (degrees)
N1-C2-O3	122.5
N1-C2-C4	116.2
O3-C2-C4	121.3
C2-C4-C5	117.6
C2-C4-C13	122.7
C5-C4-C13	119.7
C4-C5-C6	119.8
C5-C6-C7	121.2
C6-C7-C8	118.7
C6-C7-C11	118.5
C8-C7-C11	122.8
C7-C8-O9	125.9
C7-C8-O10	111.5
O9-C8-O10	122.6

### CS[C@@H](O)/C=C/C(=O)NC(C)=O

bond	length (Å)
C1-S2	1.804
S2-C3	1.824
C3-O4	1.404
C3-C5	1.487
C5=C6	1.335
C6-C7	1.477
C7=O8	1.214
C7-N9	1.401
N9-C10	1.389
C10-C11	1.508
C10=O12	1.209

angle	value (degrees)
C1-S2-C3	99.8
S2-C3-O4	112.5
S2-C3-C5	110.4
O4-C3-C5	109.7
C3-C5-C6	123.7
C5-C6-C7	118.4
C6-C7-O8	124.0
C6-C7-N9	118.4
O8-C7-N9	117.6
C7-N9-C10	131.2
N9-C10-C11	112.8
N9-C10-O12	124.2
C11-C10-O12	123.0

### CS[C@@H](O)/C=C\C(=O)NC(C)=O

bond	length (Å)
C1-S2	1.804
S2-C3	1.819
C3-O4	1.407
C3-C5	1.504
C5=C6	1.338
C6-C7	1.490
C7=O8	1.213
C7-N9	1.382
N9-C10	1.399
C10-C11	1.497
C10=O12	1.212

angle	value (degrees)
C1-S2-C3	98.7
S2-C3-O4	112.7
S2-C3-C5	107.8
O4-C3-C5	112.0
C3-C5-C6	127.4
C5-C6-C7	126.9
C6-C7-O8	120.7
C6-C7-N9	115.0
O8-C7-N9	124.3
C7-N9-C10	129.4
N9-C10-C11	118.7
N9-C10-O12	117.7
C11-C10-O12	123.6

### C=C[C@@H]1C[C@H](Br)OC1=O

bond	length (Å)
C1=C2	1.331
C2-C3	1.501
C3-C4	1.530
C4-C5	1.523
C5-Br6	1.965
C5-O7	1.399
O7-C8	1.377
C8=O9	1.189
C8-C3	1.525

angle	value (degrees)
C1-C2-C3	123.0
C2-C3-C4	114.8
C2-C3-C8	110.9
C4-C3-C8	102.5
C3-C4-C5	103.2
C4-C5-Br6	111.7
C4-C5-O7	106.8
Br6-C5-O7	109.7
C5-O7-C8	110.8
O7-C8-O9	121.6
O7-C8-C3	109.6
O9-C8-C3	128.8